Deprotonation enthalpies (computed, gas phase, 298.15 K, machine-learned potential, ±2 kJ/mol)

C#CCC#CCCN:

ion formed      atom  deprotonation enthalpy (kJ/mol)
[C-]#CCC#CCCN   C     1568
C#CCC#CCC[NH-]  N     1641

C=COCC(=C)C(N)=O:

ion formed            atom  deprotonation enthalpy (kJ/mol)
C=COCC(=C)C([NH-])=O  N     1476

O=[N+]([O-])C1CCOCC1:

ion formed               atom  deprotonation enthalpy (kJ/mol)
O=[N+]([O-])[C-]1CCOCC1  C     1471

CSCSCS:

ion formed  atom  deprotonation enthalpy (kJ/mol)
CSCSC[S-]   S     1436

OCCc1ccncn1:

ion formed      atom  deprotonation enthalpy (kJ/mol)
[O-]CCc1ccncn1  O     1532

CC(O)C(=O)OCC=O:

ion formed           atom  deprotonation enthalpy (kJ/mol)
CC(O)C(=O)O[CH-]C=O  C     1462
C[C-](O)C(=O)OCC=O   C     1509
CC([O-])C(=O)OCC=O   O     1514